**Geometry (calculated, gas phase, Å, at the energy minimum)**

31
C13H13FO4
H -1.408 -0.521 -2.527
H 1.959 -0.484 -3.361
C -1.047 -0.051 3.475
C -0.817 -1.067 -1.805
C 0.142 2.075 -0.927
H -2.514 -2.096 -0.942
C -0.315 2.323 0.477
C -0.671 -2.605 0.009
H 0.512 0.525 -3.385
C -1.446 -1.937 -0.919
O -0.524 2.153 -1.920
F -1.269 -3.439 0.876
C 0.702 -2.445 0.079
C 2.043 1.148 -2.066
H -0.290 -0.808 3.267
H 1.271 -2.993 0.815
H 2.386 -1.446 -0.780
H -2.007 -0.462 3.158
H 0.370 3.014 0.965
H -1.085 0.170 4.537
C 1.312 -1.579 -0.820
O -0.897 2.310 3.179
H -1.032 0.293 0.785
C 1.246 0.052 -2.736
C -0.778 1.208 2.694
H 0.627 0.535 1.260
O 1.472 1.744 -0.944
C -0.357 1.013 1.255
H -1.299 2.781 0.439
O 3.150 1.467 -2.369
C 0.563 -0.879 -1.768
SMILES: CC(=O)CCC(=O)OC(=O)Cc1ccc(F)cc1

31
C13H14O4
C 2.255 -0.435 -0.048
H 3.246 0.658 -1.610
H 2.667 -0.959 -3.377
C 1.509 -1.572 0.252
C 2.341 -1.134 -2.362
H 1.341 -2.977 -2.829
O -0.226 0.722 1.606
H 1.172 -1.733 1.267
H -2.057 -0.747 0.345
O -3.087 2.194 0.930
C 2.669 -0.225 -1.364
C -2.355 0.190 -0.127
H -3.614 -0.329 2.446
O 2.680 2.971 0.911
H -1.428 1.931 -1.020
C -0.170 1.194 0.504
H -4.879 0.885 2.161
C -1.147 0.963 -0.609
C -3.199 0.992 0.845
H 3.676 0.685 1.129
H 2.195 0.256 1.982
H -0.609 0.418 -1.388
O 0.834 2.030 0.106
C -4.174 0.212 1.682
H -4.701 -0.526 1.079
H -2.997 -0.074 -0.971
C 2.599 0.571 1.022
C 1.183 -2.487 -0.745
H 0.607 -3.368 -0.498
C 1.595 -2.269 -2.054
C 2.074 1.962 0.734
SMILES: CC(=O)CCC(=O)OC(=O)Cc1ccccc1

21
C7H8N2O4
O -2.676 0.494 -1.591
N -3.919 -2.612 -0.472
H -0.408 0.765 2.937
H -1.159 -2.091 -1.904
O -0.494 0.605 -1.218
H 1.566 2.253 0.650
C 0.971 0.426 1.368
O 0.850 -0.881 -2.270
H 1.251 0.519 3.462
O 0.772 -0.745 1.078
N 1.532 1.269 0.464
C 0.629 1.002 2.713
C 1.852 0.772 -0.848
C -2.896 -2.142 -0.730
H 2.125 1.611 -1.486
H 0.777 2.078 2.764
H 2.684 0.072 -0.819
C -1.584 -1.584 -1.039
C 0.710 0.031 -1.511
C -1.682 -0.104 -1.345
H -0.898 -1.737 -0.205
SMILES: CC(=O)NCC(=O)OC(=O)CC#N

23
C7H8F3NO4
O 1.680 0.621 -1.151
H -0.389 2.239 0.738
C -2.285 -1.428 0.224
H 2.137 -1.905 -0.468
F -1.485 3.382 -1.217
O -0.689 -1.708 1.992
O 2.884 -0.737 2.002
N 0.123 -1.626 -0.098
O 1.344 0.596 1.079
F 0.107 2.653 -2.465
H -0.040 -1.425 -1.067
C -0.904 -1.598 0.799
C 2.000 -0.643 1.221
C -0.595 2.397 -1.367
H -2.878 -2.299 0.493
C 1.164 1.075 -0.169
F -1.287 1.266 -1.580
C 1.466 -1.789 0.379
H -2.285 -1.309 -0.856
C 0.261 2.284 -0.131
H -2.747 -0.556 0.682
H 1.542 -2.667 1.017
H 0.876 3.180 -0.056
SMILES: CC(=O)NCC(=O)OC(=O)CC(F)(F)F

30
C10H15NO4
H 2.272 2.256 2.703
H -1.654 -0.068 -0.798
C -0.542 -1.945 -0.842
H 0.788 -0.370 -1.489
O 3.949 0.520 1.895
N 0.567 1.695 1.656
C 0.806 -1.267 -0.866
O 1.666 3.161 0.354
H -0.506 -2.830 -0.207
H -3.054 -2.776 -1.107
H 1.496 0.760 3.246
C -2.572 -1.905 -1.547
H -0.270 1.165 1.815
O 0.764 -1.196 1.547
H 1.577 -1.915 -1.290
H -1.515 2.323 0.338
H -1.094 -3.286 -2.586
O 2.370 -0.074 0.433
C 2.802 0.567 1.596
H -0.934 -1.557 -2.955
H -0.556 2.673 -1.116
H -3.293 -1.370 -2.159
H -0.894 3.957 0.033
C 0.621 2.611 0.649
C -0.679 2.895 -0.058
C -1.788 -1.105 -0.484
C 1.761 1.354 2.376
H -2.136 -1.129 0.546
C 1.265 -0.864 0.505
C -1.218 -2.281 -2.189
SMILES: CC(=O)NCC(=O)OC(=O)CC1CCC1

20
C6H8ClNO4
H -1.379 -0.782 -3.249
Cl 1.108 3.000 1.612
O -0.646 -2.487 -0.937
O 0.339 0.113 2.081
C 1.114 -0.656 -0.002
H -0.502 3.081 3.328
H 0.960 -0.032 -2.001
H 0.164 -1.405 -3.848
C -0.361 2.459 2.452
C 0.069 0.144 0.739
N 0.799 -0.814 -1.391
C -0.662 -1.599 -3.167
H 1.186 -1.633 0.469
O -0.596 0.683 4.015
H -1.157 -2.526 -3.436
C -0.254 1.028 2.930
O -0.865 0.713 0.259
H -1.193 2.557 1.764
C -0.195 -1.694 -1.739
H 2.070 -0.149 0.119
SMILES: CC(=O)NCC(=O)OC(=O)CCl